**Bond strengths, computed (gas phase, 298.15 K, machine-learned potential, ±0.5 kcal/mol)**

CC1CCCC(c2ccccc2)C1

| bond | radicals formed | bond dissociation enthalpy (kcal/mol) |
| --- | --- | --- |
| C-H | CC1CCCC(c2cc[c]cc2)C1 + [H] | 112.9 |
| C-H | CC1CCCC(c2[c]cccc2)C1 + [H] | 112.4 |
| C-H | CC1CCCC(c2c[c]ccc2)C1 + [H] | 112.3 |
| C-H | [CH2]C1CCCC(c2ccccc2)C1 + [H] | 102.0 |
| C-C | CC1C[CH]CCC1 + [c]1ccccc1 | 102.0 |
| C-H | CC1[CH]CCC(c2ccccc2)C1 + [H] | 99.3 |
| C-H | CC1[CH]C(c2ccccc2)CCC1 + [H] | 99.2 |
| C-H | CC1CC[CH]C(c2ccccc2)C1 + [H] | 99.0 |
| C-H | CC1C[CH]CC(c2ccccc2)C1 + [H] | 98.9 |
| C-H | C[C]1CCCC(c2ccccc2)C1 + [H] | 97.3 |
| C-C | [CH3] + [CH]1CCCC(c2ccccc2)C1 | 89.3 |
| C-H | CC1CCC[C](c2ccccc2)C1 + [H] | 88.3 |

C#Cc1cc(C(C)C)cc(N(C)C)c1

| bond | radicals formed | bond dissociation enthalpy (kcal/mol) |
| --- | --- | --- |
| C-C | [C]#C + CC(C)c1c[c]cc(N(C)C)c1 | 139.6 |
| C-H | [C]#Cc1cc(C(C)C)cc(N(C)C)c1 + [H] | 129.6 |
| C-H | C#Cc1[c]c(C(C)C)cc(N(C)C)c1 + [H] | 114.3 |
| C-H | C#Cc1[c]c(N(C)C)cc(C(C)C)c1 + [H] | 112.7 |
| C-H | C#Cc1cc(C(C)C)[c]c(N(C)C)c1 + [H] | 110.8 |
| C-H | C#Cc1cc(C([CH2])C)cc(N(C)C)c1 + [H] | 101.4 |
| C-C | C#Cc1c[c]cc(N(C)C)c1 + C[CH]C | 100.7 |
| C-N | C#Cc1c[c]cc(C(C)C)c1 + C[N]C | 94.7 |
| C-H | C#Cc1cc(C(C)C)cc(N([CH2])C)c1 + [H] | 90.1 |
| C-H | C#Cc1cc([C](C)C)cc(N(C)C)c1 + [H] | 87.3 |
| C-C | C#Cc1cc([CH]C)cc(N(C)C)c1 + [CH3] | 77.1 |
| C-N | C#Cc1cc([N]C)cc(C(C)C)c1 + [CH3] | 70.1 |

C#CC1CC(=O)N([N+](=O)[O-])C1

| bond | radicals formed | bond dissociation enthalpy (kcal/mol) |
| --- | --- | --- |
| C-H | [C]#CC1CC(=O)N([N+](=O)[O-])C1 + [H] | 134.0 |
| C-C | [C]#C + O=C1C[CH]CN1[N+](=O)[O-] | 122.2 |
| C-H | C#CC1[CH]N([N+](=O)[O-])C(=O)C1 + [H] | 97.0 |
| C-H | C#CC1[CH]C(=O)N([N+](=O)[O-])C1 + [H] | 96.2 |
| C-H | C#C[C]1CC(=O)N([N+](=O)[O-])C1 + [H] | 87.2 |
| N-N | C#CC1C[N]C(=O)C1 + O=[N+][O-] | 45.9 |

C=CCOCC=CC

| bond | radicals formed | bond dissociation enthalpy (kcal/mol) |
| --- | --- | --- |
| C-H | [CH]=CCOCC=CC + [H] | 111.1 |
| C-H | C=CCOC[C]=CC + [H] | 110.0 |
| C-H | C=[C]COCC=CC + [H] | 108.7 |
| C-H | C=CCOCC=[C]C + [H] | 108.2 |
| C-C | [CH]=CCOCC=C + [CH3] | 101.9 |
| C-C | [CH2]OCC=C + [CH]=CC | 97.6 |
| C-C | [CH]=C + [CH2]OCC=CC | 96.6 |
| C-H | [CH2]C=CCOCC=C + [H] | 87.6 |
| C-H | C=CCO[CH]C=CC + [H] | 81.1 |
| C-H | C=C[CH]OCC=CC + [H] | 80.3 |
| C-O | C=CC[O] + [CH2]C=CC | 70.8 |
| C-O | [CH2]C=C + CC=CC[O] | 70.6 |

N#CCCC(=C=O)c1ccc([N+](=O)[O-])cc1

| bond | radicals formed | bond dissociation enthalpy (kcal/mol) |
| --- | --- | --- |
| C-C | [C]#N + [CH2]CC(=C=O)c1ccc([N+](=O)[O-])cc1 | 119.8 |
| C-H | N#CCCC(=C=O)c1c[c]c([N+](=O)[O-])cc1 + [H] | 115.7 |
| C-H | N#CCCC(=C=O)c1[c]cc([N+](=O)[O-])cc1 + [H] | 113.4 |
| C-C | N#CCC[C]=C=O + O=[N+]([O-])c1cc[c]cc1 | 106.9 |
| C-H | N#C[CH]CC(=C=O)c1ccc([N+](=O)[O-])cc1 + [H] | 93.4 |
| C-H | N#CC[CH]C(=C=O)c1ccc([N+](=O)[O-])cc1 + [H] | 91.7 |
| C-C | [CH2]CC#N + O=C=[C]c1ccc([N+](=O)[O-])cc1 | 86.6 |
| C-N | N#CCCC(=C=O)c1cc[c]cc1 + O=[N+][O-] | 74.3 |
| C-C | [CH2]C#N + [CH2]C(=C=O)c1ccc([N+](=O)[O-])cc1 | 72.5 |

CC(C)c1cnc(C(C)C)cn1

| bond | radicals formed | bond dissociation enthalpy (kcal/mol) |
| --- | --- | --- |
| C-H | CC(C)c1[c]nc(C(C)C)cn1 + [H] | 106.4 |
| C-H | [CH2]C(C)c1cnc(C(C)C)cn1 + [H] | 102.4 |
| C-C | C[CH]C + CC(C)c1cn[c]cn1 | 98.6 |
| C-H | C[C](C)c1cnc(C(C)C)cn1 + [H] | 86.4 |
| C-C | [CH3] + C[CH]c1cnc(C(C)C)cn1 | 76.7 |

O=[N+]([O-])c1ccccc1Cl

| bond | radicals formed | bond dissociation enthalpy (kcal/mol) |
| --- | --- | --- |
| C-H | O=[N+]([O-])c1[c]cccc1Cl + [H] | 115.4 |
| C-H | O=[N+]([O-])c1ccc[c]c1Cl + [H] | 114.9 |
| C-H | O=[N+]([O-])c1c[c]ccc1Cl + [H] | 114.2 |
| C-H | O=[N+]([O-])c1cc[c]cc1Cl + [H] | 113.6 |
| C-Cl | O=[N+]([O-])c1[c]cccc1 + [Cl] | 92.5 |
| C-N | O=[N+][O-] + Clc1[c]cccc1 | 68.0 |

NCC1CCC(F)CC1

| bond | radicals formed | bond dissociation enthalpy (kcal/mol) |
| --- | --- | --- |
| C-F | NCC1CC[CH]CC1 + [F] | 115.6 |
| C-H | NCC1C[CH]C(F)CC1 + [H] | 100.2 |
| C-H | NCC1[CH]CC(F)CC1 + [H] | 99.3 |
| N-H | [NH]CC1CCC(F)CC1 + [H] | 99.1 |
| C-H | NCC1CC[C](F)CC1 + [H] | 98.3 |
| C-H | NC[C]1CCC(F)CC1 + [H] | 97.9 |
| C-H | N[CH]C1CCC(F)CC1 + [H] | 92.5 |
| C-N | [NH2] + [CH2]C1CCC(F)CC1 | 85.6 |
| C-C | [CH2]N + FC1CC[CH]CC1 | 81.7 |